# Reaction enthalpies from bond strengths (computed, isolated molecules, 298.15 K, bond dissociation enthalpies in kcal/mol, from a machine-learned potential, ±0.5 kcal/mol)

O=CN(O)c1nccs1 + Cl (hydrogen chloride) → O=CN(O)c1nc(Cl)cs1 + [H][H] (hydrogen)
Broken: C-H in O=CN(O)c1nccs1 115.3, Cl-H in Cl (hydrogen chloride) 103.0
Formed: C-Cl in O=CN(O)c1nc(Cl)cs1 97.2, H-H in [H][H] (hydrogen) 104.1
ΔH = 218.3 - 201.3 = 17.0 kcal/mol

O=CNc1nnno1 + OO (hydrogen peroxide) → O (water) + O=C(O)Nc1nnno1
Broken: H-C in O=CNc1nnno1 97.0, O-O in OO (hydrogen peroxide) 50.1
Formed: H-O in O (water) 118.6, C-O in O=C(O)Nc1nnno1 111.2
ΔH = 147.1 - 229.8 = -82.7 kcal/mol

O=COC1CCCC1 + BrBr (bromine) → O=COC1CCCC1Br + Br (hydrogen bromide)
Broken: C-H in O=COC1CCCC1 96.8, Br-Br in BrBr (bromine) 46.0
Formed: C-Br in O=COC1CCCC1Br 68.4, H-Br in Br (hydrogen bromide) 87.2
ΔH = 142.8 - 155.6 = -12.8 kcal/mol

O=COc1c[nH]cn1 + Cl (hydrogen chloride) → Clc1c[nH]cn1 + O=CO (formic acid)
Broken: C-O in O=COc1c[nH]cn1 108.2, Cl-H in Cl (hydrogen chloride) 103.0
Formed: C-Cl in Clc1c[nH]cn1 99.9, O-H in O=CO (formic acid) 112.0
ΔH = 211.2 - 211.9 = -0.7 kcal/mol